**Tautomeric equilibria (computed, gas phase, 298.15 K, ±0.4 to 1 kcal/mol)**

{"tautomer_a": "CC(C)(c1cc(Cl)cc2[nH]nnc12)C(N)S(=O)(=O)C(CN)NN", "tautomer_b": "CC(C)(c1cc(Cl)cc2nn[nH]c12)C(N)S(=O)(=O)C(CN)NN", "delta_h_a_to_b_kcal_per_mol": 0.8, "delta_g_a_to_b_kcal_per_mol": 1.5}
{"tautomer_a": "CC(C)(c1cc(Cl)cc2n[nH]nc12)C(N)S(=O)(=O)C(CN)NN", "tautomer_b": "CC(C)(c1cc(Cl)cc2nn[nH]c12)C(N)S(=O)(=O)C(CN)NN", "delta_h_a_to_b_kcal_per_mol": -1.8, "delta_g_a_to_b_kcal_per_mol": -1.5}
{"tautomer_a": "CSC(O)=CC(F)(F)F", "tautomer_b": "CSC(=O)CC(F)(F)F", "delta_h_a_to_b_kcal_per_mol": -18.1, "delta_g_a_to_b_kcal_per_mol": -18.4}
{"tautomer_a": "O=C(O)CC(O)=NCS", "tautomer_b": "O=C(O)CC(=O)NCS", "delta_h_a_to_b_kcal_per_mol": -14.5, "delta_g_a_to_b_kcal_per_mol": -14.6}
{"tautomer_a": "OC(O)=CC(O)=NCS", "tautomer_b": "O=C(O)CC(=O)NCS", "delta_h_a_to_b_kcal_per_mol": -22.6, "delta_g_a_to_b_kcal_per_mol": -23.8}
{"tautomer_a": "O=C(C=C(O)O)NCS", "tautomer_b": "O=C(O)CC(=O)NCS", "delta_h_a_to_b_kcal_per_mol": -8.6, "delta_g_a_to_b_kcal_per_mol": -9.3}
{"tautomer_a": "O=C(O)C=C(O)NCS", "tautomer_b": "O=C(O)CC(=O)NCS", "delta_h_a_to_b_kcal_per_mol": -8.5, "delta_g_a_to_b_kcal_per_mol": -9.0}
{"tautomer_a": "CC(C)C=C(O)c1cccc(C(N)=O)c1", "tautomer_b": "CC(C)CC(=O)c1cccc(C(N)=O)c1", "delta_h_a_to_b_kcal_per_mol": -11.2, "delta_g_a_to_b_kcal_per_mol": -11.0}
{"tautomer_a": "CC(C)CC(=O)c1cccc(C(=N)O)c1", "tautomer_b": "CC(C)CC(=O)c1cccc(C(N)=O)c1", "delta_h_a_to_b_kcal_per_mol": -11.8, "delta_g_a_to_b_kcal_per_mol": -12.2}
{"tautomer_a": "CC(C)C=C(O)c1cccc(C(=N)O)c1", "tautomer_b": "CC(C)CC(=O)c1cccc(C(N)=O)c1", "delta_h_a_to_b_kcal_per_mol": -22.8, "delta_g_a_to_b_kcal_per_mol": -22.9}
{"tautomer_a": "O=[N+]([O-])c1ccc(C(CC(F)F)=C(O)O)cc1", "tautomer_b": "O=C(O)C(CC(F)F)c1ccc([N+](=O)[O-])cc1", "delta_h_a_to_b_kcal_per_mol": -20.4, "delta_g_a_to_b_kcal_per_mol": -20.9}
{"tautomer_a": "OC(=CC1CC1)NCOc1ccccc1", "tautomer_b": "O=C(CC1CC1)NCOc1ccccc1", "delta_h_a_to_b_kcal_per_mol": -23.2, "delta_g_a_to_b_kcal_per_mol": -23.0}
{"tautomer_a": "OC(CC1CC1)=NCOc1ccccc1", "tautomer_b": "O=C(CC1CC1)NCOc1ccccc1", "delta_h_a_to_b_kcal_per_mol": -13.6, "delta_g_a_to_b_kcal_per_mol": -13.5}
{"tautomer_a": "C#CCOC(O)C(N)=CC", "tautomer_b": "C#CCOC(=O)C(N)CC", "delta_h_a_to_b_kcal_per_mol": -19.6, "delta_g_a_to_b_kcal_per_mol": -19.7}
{"tautomer_a": "C#CCOC(O)=C(N)CC", "tautomer_b": "C#CCOC(=O)C(N)CC", "delta_h_a_to_b_kcal_per_mol": -24.3, "delta_g_a_to_b_kcal_per_mol": -24.3}
{"tautomer_a": "C#CCOC(O)C(=N)CC", "tautomer_b": "C#CCOC(=O)C(N)CC", "delta_h_a_to_b_kcal_per_mol": -16.4, "delta_g_a_to_b_kcal_per_mol": -17.2}
{"tautomer_a": "C=C(O)OC1C=C1S", "tautomer_b": "CC(=O)OC1C=C1S", "delta_h_a_to_b_kcal_per_mol": -27.0, "delta_g_a_to_b_kcal_per_mol": -27.3}
{"tautomer_a": "CC(=O)OC1CC1=S", "tautomer_b": "CC(=O)OC1C=C1S", "delta_h_a_to_b_kcal_per_mol": 2.8, "delta_g_a_to_b_kcal_per_mol": 2.9}
{"tautomer_a": "C=C(O)OC1=C(S)C1", "tautomer_b": "CC(=O)OC1C=C1S", "delta_h_a_to_b_kcal_per_mol": -38.0, "delta_g_a_to_b_kcal_per_mol": -37.8}
{"tautomer_a": "C=C(O)OC1CC1=S", "tautomer_b": "CC(=O)OC1C=C1S", "delta_h_a_to_b_kcal_per_mol": -22.2, "delta_g_a_to_b_kcal_per_mol": -22.9}